## Calculated reaction thermochemistry (gas phase, 298.15 K, ±0.5 to 1 kcal/mol)

reaction: ΔH (kcal/mol) | Gibbs energy of reaction (kcal/mol)
CP(C)C(=O)CC(=O)c1ccc([N+](=O)[O-])cc1 + chlorine (ClCl) -> CP(C)C(=O)C(Cl)C(=O)c1ccc([N+](=O)[O-])cc1 + hydrogen chloride (Cl): -23.9 | -23.1
CP(C)C(=O)CC(=O)c1ccc([N+](=O)[O-])cc1 + methanol (CO) -> COC(O)(CC(=O)c1ccc([N+](=O)[O-])cc1)P(C)C: -6.6 | 6.9
CP(C)C(=O)CC(=O)c1ccc([N+](=O)[O-])cc1 + nitric acid (O[N+](=O)[O-]) -> CP(C)C(=O)CC(=O)c1ccc([N+](=O)[O-])cc1[N+](=O)[O-] + water (O): -22.4 | -20.8
CP(C)C(=O)CC(=O)c1ccc([N+](=O)[O-])cc1 + 3 hydrogen ([H][H]) -> CP(C)C(=O)CC(=O)c1ccc(N)cc1 + 2 water (O): -112.9 | -109.7
C#CCCC(CN)C(=C)C + hydrogen chloride (Cl) -> C#CCCC(CN)C(C)CCl: -10.6 | 1.0
C#CCCC(CN)C(=C)C + water (O) -> C#CCCC(CN)C(C)(C)O: -11.7 | 0.4
C#CCCC(CN)C(=C)C + hydrogen bromide (Br) -> C#CCCC(CN)C(C)CBr: -12.1 | -0.4
C#CCCC(CN)C(=C)C + hydrogen ([H][H]) -> C#CCCC(CN)C(C)C: -25.8 | -16.6
COc1ccc2cc(C(F)(F)F)oc2c1 + chlorine (ClCl) -> FC(F)(F)c1cc2ccc(OCCl)cc2o1 + hydrogen chloride (Cl): -29.6 | -28.9
COc1ccc2cc(C(F)(F)F)oc2c1 + chlorine (ClCl) -> COc1cc2oc(C(F)(F)F)cc2cc1Cl + hydrogen chloride (Cl): -26.5 | -25.9
COc1ccc2cc(C(F)(F)F)oc2c1 + chlorine (ClCl) -> COc1cc(Cl)c2cc(C(F)(F)F)oc2c1 + hydrogen chloride (Cl): -28.9 | -28.4
COc1ccc2cc(C(F)(F)F)oc2c1 + methane (C) -> COc1ccc2cc(C)oc2c1 + fluoroform (FC(F)F): 0.1 | -1.7
CC(C)(C)C(Br)CO + chlorine (ClCl) -> CC(C)(CCl)C(Br)CO + hydrogen chloride (Cl): -28.5 | -27.7
CC(C)(C)C(Br)CO + methane (C) -> CC(Br)C(C)(C)C + methanol (CO): 6.2 | 4.0
CC(C)(C)C(Br)CO -> C=C(Br)C(C)(C)C + water (O): 9.6 | -1.6
CC(C)(C)C(Br)CO + ammonia (N) -> CC(C)(C)C(N)CO + hydrogen bromide (Br): 4.7 | 5.3
NC(=O)c1cocc1C(F)(F)F + water (O) -> ammonia (N) + O=C(O)c1cocc1C(F)(F)F: 1.8 | 1.9
NC(=O)c1cocc1C(F)(F)F + chlorine (ClCl) -> NC(=O)c1c(C(F)(F)F)coc1Cl + hydrogen chloride (Cl): -23.9 | -23.5
NC(=O)c1cocc1C(F)(F)F + nitric acid (O[N+](=O)[O-]) -> NC(=O)c1coc([N+](=O)[O-])c1C(F)(F)F + water (O): -15.4 | -14.2
NC(=O)c1cocc1C(F)(F)F + methane (C) -> Cc1cocc1C(N)=O + fluoroform (FC(F)F): 3.4 | 1.3
OCC=CCC(F)(F)F + chlorine (ClCl) -> OCC=CC(Cl)C(F)(F)F + hydrogen chloride (Cl): -24.4 | -23.8
OCC=CCC(F)(F)F + methane (C) -> CCC=CCO + fluoroform (FC(F)F): 9.3 | 7.4
OCC=CCC(F)(F)F + hydrogen bromide (Br) -> OCC(Br)CCC(F)(F)F: -19.3 | -7.9
OCC=CCC(F)(F)F + methane (C) -> C=CCC(F)(F)F + ethanol (CCO): 4.4 | 2.3